**Conformers, computed (isolated molecules, atoms numbered as in the SMILES, hydrogens last, ±0.004 eV)**

C=CC/C=C\CC(N)=O

| conformer | shape | energy above the lowest (eV) |
| --- | --- | --- |
| 1 | C1-C2-C3-C4 118°; C2-C3-C4-C5 -117°; C4-C5-C6-C7 97°; C5-C6-C7-N8 -37°; C6-C7-N8-H19 9° | 0.000 |
| 2 | C1-C2-C3-C4 117°; C2-C3-C4-C5 -111°; C4-C5-C6-C7 104°; C5-C6-C7-N8 -45°; C6-C7-N8-H19 179° | 0.001 |
| 3 | C1-C2-C3-C4 121°; C2-C3-C4-C5 -99°; C4-C5-C6-C7 111°; C5-C6-C7-N8 -69°; C6-C7-N8-H19 11° | 0.003 |
| 4 | C1-C2-C3-C4 116°; C2-C3-C4-C5 116°; C4-C5-C6-C7 98°; C5-C6-C7-N8 -24°; C6-C7-N8-H19 8° | 0.028 |
| 5 | C1-C2-C3-C4 -124°; C2-C3-C4-C5 109°; C4-C5-C6-C7 99°; C5-C6-C7-N8 -21°; C6-C7-N8-H19 180° | 0.042 |

C=CC/C=C\CCC

| conformer | shape | energy above the lowest (eV) |
| --- | --- | --- |
| 1 | C1-C2-C3-C4 116°; C2-C3-C4-C5 116°; C4-C5-C6-C7 -113°; C5-C6-C7-C8 66° | 0.000 |
| 2 | C1-C2-C3-C4 7°; C2-C3-C4-C5 -113°; C4-C5-C6-C7 120°; C5-C6-C7-C8 -66° | 0.002 |
| 3 | C1-C2-C3-C4 -10°; C2-C3-C4-C5 106°; C4-C5-C6-C7 111°; C5-C6-C7-C8 -67° | 0.005 |
| 4 | C1-C2-C3-C4 11°; C2-C3-C4-C5 -105°; C4-C5-C6-C7 115°; C5-C6-C7-C8 177° | 0.005 |
| 5 | C1-C2-C3-C4 9°; C2-C3-C4-C5 -107°; C4-C5-C6-C7 -106°; C5-C6-C7-C8 -178° | 0.010 |